Computed bonds broken and formed (gas phase, 298.15 K, bond dissociation enthalpies in kcal/mol, ±0.6 kcal/mol)

C=COC(C=CC=O)C(=O)OC + N → COC(N)=O + C=COCC=CC=O; broken C-C in C=COC(C=CC=O)C(=O)OC 69.5, N-H in N 107.2; formed C-N in COC(N)=O 104.2, C-H in C=COCC=CC=O 79.2; ΔH 176.7 - 183.4 = -6.7 kcal/mol